**Geometry, calculated (isolated molecules, Å, at the energy minimum)**

36
C17H18O
C -1.0943 0.8591 1.4449
H 4.5138 -0.1894 1.0427
H 2.4760 -0.2647 -0.3442
C -0.5711 0.2667 0.1423
C -2.3534 2.4852 0.0303
C 2.3845 -1.5616 3.2872
C 2.4480 -0.6266 0.6766
H -2.0568 2.6669 2.1331
H -0.6211 2.9459 1.1791
H 4.4604 -1.0203 3.3758
H 0.8662 0.7932 -4.5408
C 0.1080 0.2514 -4.0072
H 0.3177 -2.0015 2.9103
C 1.2367 -1.6019 2.5006
H -3.0840 1.7382 -1.7863
O -0.2081 0.7308 -2.7727
C 1.2520 -1.1352 1.1878
C -1.1777 -0.0834 -2.2641
H 0.2219 0.9200 -0.2364
C -1.4732 -1.0623 -3.1565
H -2.3965 -0.5497 -0.6520
H 0.2432 -1.5621 -0.6410
C -1.5097 2.3120 1.2577
C -2.4472 1.5620 -0.9276
H -0.3338 0.7801 2.2228
C 3.5677 -1.0512 2.7675
H -1.9572 0.2713 1.7754
C 0.0120 -1.1356 0.3378
C -1.6933 0.2525 -0.9067
H -2.1994 -1.8435 -3.0156
H -2.9098 3.4088 -0.0749
C -0.6332 -0.8431 -4.2974
H -0.7486 -1.7754 0.7940
H -0.5893 -1.4224 -5.2021
C 3.5963 -0.5838 1.4568
H 2.3535 -1.9307 4.3029

Structure: C1=C[C@@H](c2ccco2)[C@H](Cc2ccccc2)CC1

21
C8H10O3
C 0.9642 0.8067 3.2789
H -2.5119 1.6352 -0.2833
H 2.1095 0.5045 0.3047
C 1.5846 1.3523 0.7444
H -0.8992 0.1759 0.8972
H 0.6201 1.9048 -1.1006
C -0.6352 0.4840 -0.1174
H -0.1854 2.5172 0.3457
C 0.3308 1.6550 -0.0792
C 1.2694 1.0556 2.1398
H 1.0977 -2.9054 -1.2411
C -1.9065 0.8900 -0.8301
H -0.4554 -3.7544 -1.4463
H 0.0481 -2.4846 -2.5894
H 0.7135 0.5869 4.2868
C 0.0595 -2.8066 -1.5505
O 0.0091 -0.5820 -0.7994
H 2.2586 2.2076 0.7003
C -0.6272 -1.7755 -0.7120
O -2.2380 0.4797 -1.9107
O -1.6064 -1.9468 -0.0377

Structure: C#CCC[C@@H](C=O)OC(C)=O

21
C7H11NO2
C -0.1958 -0.8617 2.5063
H -0.5863 -1.4509 -3.5133
C -0.9419 -0.2577 1.4077
C 2.0762 1.5334 0.5842
H 2.8155 2.1483 1.0756
H 2.3806 0.9682 -0.2839
C 0.8274 1.4860 1.0406
C -0.2821 0.6910 0.4307
H -0.5208 -1.8126 2.9067
H 0.8745 -0.5087 -3.1535
H -2.3332 -0.4291 -2.4105
H 0.5380 2.0533 1.9155
C 0.1005 -1.1461 -2.7298
H 0.5884 -2.0250 -2.3130
H 0.8507 -0.6150 2.6291
H -1.8068 -0.7739 1.0106
O 0.2402 -0.0728 -0.6634
N -1.8526 -0.1070 -1.5786
H -1.0504 1.3634 0.0441
C -0.6221 -0.4094 -1.6452
O -1.0999 0.2264 2.7403

Structure: C=C[C@@H](OC(C)=N)[C@H]1CO1

32
C12H15BO4
O -2.1048 4.7946 1.1049
H 0.3035 -3.3573 -2.2585
C 2.6594 -0.7991 -4.0904
H 3.0179 -1.2412 -5.0136
C -2.0635 1.0676 0.7123
H -0.5717 2.3688 2.4175
B -1.7167 3.5140 1.3729
C -0.0022 -1.9420 3.5103
C -0.2042 -2.1730 -0.5328
C 1.2517 -1.4435 -2.3047
H -1.5901 -1.3520 1.5484
H -1.6192 5.4224 1.6438
H 2.1020 0.1115 -4.3148
H 1.1237 -0.3963 2.6321
H 2.0471 0.5504 -2.0811
C -0.7045 -0.7149 1.4613
O 1.8272 -1.7730 -3.4894
H 3.5083 -0.5564 -3.4491
H 0.9029 0.9669 0.0441
H 0.7043 -2.1370 4.3032
C -0.0383 -0.9551 0.1281
O -1.1084 0.6555 1.5987
C 0.7785 0.0101 -0.4458
C -2.3955 2.3567 0.5883
C 0.4320 -2.4205 -1.7361
C 1.4251 -0.2226 -1.6579
H -0.8985 -2.5474 3.4810
O -0.7437 3.3092 2.3082
C 0.2220 -0.9971 2.6012
H -2.5226 0.2684 0.1405
H -3.1823 2.5680 -0.1229
H -0.8394 -2.9356 -0.0998

Structure: C=C[C@@H](O/C=C\B(O)O)c1ccc(OC)cc1

37
C17H16F2N2
C -4.5325 -1.0873 -0.0297
C 1.3134 -1.0639 2.4919
C 0.2640 -0.2835 0.6255
C -3.4071 -1.2451 0.7497
H 3.0419 2.5546 -0.5965
C -3.2611 0.1331 -1.6657
H -3.1930 0.6704 -2.6024
H 2.4292 -1.7401 4.2131
C 0.3175 0.4308 -0.6365
C -0.8523 0.5316 -1.3275
H -5.3487 -0.2732 -1.8527
H -5.4748 -1.5011 0.2996
C -2.0993 -0.0180 -0.8834
F 3.5302 -1.8356 2.5527
C 2.1488 2.0902 -0.1758
C -2.1696 -0.7137 0.3374
N 1.3937 -0.4151 1.3542
C 1.4042 1.7311 -2.5029
C -0.9481 -0.8397 1.0988
H -0.8743 1.0518 -2.2739
H 2.9379 -0.5489 -0.4390
C 2.6709 -0.0620 -1.3718
C 2.5887 -1.1936 3.2871
N 0.2273 -1.6302 3.0400
H 2.3019 -0.8138 -2.0712
C -0.8826 -1.5074 2.3313
H 1.4050 2.8729 -0.0179
H -3.4884 -1.7837 1.6821
H 1.0571 1.0380 -3.2704
H 2.4079 1.6515 0.7828
H -1.7665 -1.9603 2.7599
H 3.5705 0.3832 -1.7993
H 0.6943 2.5556 -2.4274
C -4.4617 -0.3932 -1.2474
C 1.6191 1.0357 -1.1579
F 3.0803 0.0353 3.5791
H 2.3562 2.1434 -2.8358

Structure: CC(C)(C)c1cc2ccccc2c2cnc(C(F)F)nc12

27
C8H18Si
C -0.7807 -0.2160 -1.3032
C -0.2257 1.8448 0.1455
Si 0.5644 -3.4053 0.8853
H 0.5807 -3.5314 2.3584
H 0.0250 -4.6578 0.3128
H -1.2185 1.8052 0.6093
H -1.0676 2.4632 -1.7664
H 0.8148 1.7692 2.0593
H 1.1292 -0.6934 1.3393
C 0.7631 2.3935 1.1681
C -0.4322 -1.9187 0.3557
H 1.9572 -3.2328 0.4162
C -0.2951 2.7709 -1.0632
H 0.4819 -1.9232 -1.6238
C -0.4890 -1.7062 -1.1679
C 0.1412 0.4202 -0.2605
H -1.8247 -0.0184 -1.0389
H 0.6602 2.7743 -1.5926
H 1.1525 0.4451 -0.6842
H -0.6108 0.1647 -2.3097
C 0.1286 -0.5827 0.9167
H -0.5098 -0.2160 1.7227
H 1.7643 2.4436 0.7345
H -1.4573 -2.0445 0.7154
H -0.5080 3.7950 -0.7558
H -1.2283 -2.3439 -1.6512
H 0.4845 3.4007 1.4782

Structure: CC(C)[C@@H]1CC[C@@H]([SiH3])C1